# Geometry and vibrations of FC(F)(F)O[C@@H]1C[C@H]2NCSC[C@@]21Cc1cccnn1, C12H14F3N3OS (computed, isolated molecules, Å, at the energy minimum)

Vibrational wavenumbers, cm⁻¹: 26, 41, 44, 64, 68, 97, 129, 152, 189, 221, 231, 263, 285, 339, 362, 377, 397, 404, 416, 457, 486, 491, 515, 564, 614, 626, 638, 638, 650, 678, 708, 725, 752, 774, 814, 831, 847, 859, 880, 907, 931, 937, 966, 978, 1015, 1027, 1036, 1051, 1068, 1071, 1075, 1109, 1119, 1146, 1163, 1176, 1182, 1192, 1200, 1215, 1236, 1259, 1273, 1277, 1281, 1297, 1312, 1316, 1322, 1340, 1358, 1414, 1418, 1432, 1470, 1477, 1485, 1487, 1494, 1506, 1601, 1629, 3033, 3062, 3065, 3068, 3095, 3117, 3119, 3131, 3137, 3158, 3185, 3195, 3213, 3514
Zero-point energy: 164.4 kcal/mol
Entropy at 298.15 K (vibrations below 60 cm^-1 counted as 60): 556.3 J/(mol K)
Rotational constants (GHz): 0.347, 0.315, 0.209

34
C12H14F3N3OS
C -2.103 -1.547 -0.176
C 1.659 -0.288 -0.950
C -2.203 1.881 -1.384
H -0.113 -1.607 4.105
C 3.070 1.139 -2.689
C -0.599 -1.054 3.306
H 1.343 -1.409 0.827
N 1.318 -0.276 -2.240
H -0.307 -2.572 1.973
H -0.937 1.519 1.504
C -1.477 -0.249 -0.749
H -1.471 -0.542 3.710
H 3.012 0.376 0.591
H -3.185 -1.623 -0.236
H -1.644 -2.427 -0.618
H 0.708 1.553 0.864
O -2.442 0.810 -0.618
F -2.325 1.618 -2.687
S 0.644 0.243 2.842
C -0.063 0.908 1.285
C 3.491 1.162 -1.360
N -1.055 -1.954 2.263
H -2.202 -0.414 1.603
C 2.761 0.422 -0.460
H 3.589 1.697 -3.456
H 4.355 1.737 -1.064
C 0.772 -1.090 -0.044
N 2.022 0.442 -3.115
C -0.447 -0.277 0.422
F -0.970 2.376 -1.208
H -1.077 -0.273 -1.759
H 0.448 -1.978 -0.586
C -1.495 -1.127 1.169
F -3.077 2.822 -1.066